Calculated reaction thermochemistry (gas phase, 298.15 K, ±0.9 kcal/mol):

reaction	type	ΔH (kcal/mol)	ΔG (kcal/mol)
COc1cccc(NC(=O)CC=O)c1 + OO (hydrogen peroxide) ⇌ COc1cccc(NC(=O)CC(=O)O)c1 + O (water)	oxidation of the C(=O)-H group with hydrogen peroxide	-88.6	-87.0
COc1cccc(NC(=O)CC=O)c1 + NO (hydroxylamine) ⇌ COc1cccc(NC(=O)CC=NO)c1 + O (water)	oxime formation	-12.8	-10.8
COc1cccc(NC(=O)CC=O)c1 + O[N+](=O)[O-] (nitric acid) ⇌ COc1cccc(NC(=O)CC=O)c1[N+](=O)[O-] + O (water)	nitration of the aromatic ring with nitric acid	-22.2	-20.7
COc1cccc(NC(=O)CC=O)c1 + C (methane) ⇌ C=O (formaldehyde) + CCC(=O)Nc1cccc(OC)c1	exchange of groups with methane	10.6	8.8
COc1cccc(NC(=O)CC=O)c1 + ClCl (chlorine) ⇌ COc1cccc(NC(=O)C(Cl)C=O)c1 + Cl (hydrogen chloride)	chlorination of a saturated carbon	-23.9	-23.0
COc1cccc(NC(=O)CC=O)c1 + C (methane) ⇌ CC=O (acetaldehyde) + COc1cccc(NC(C)=O)c1	exchange of groups with methane	2.4	-0.7
COc1cccc(NC(=O)CC=O)c1 + CN (methylamine) ⇌ CN=CCC(=O)Nc1cccc(OC)c1 + O (water)	imine formation with methylamine	-5.8	-4.4
COc1cccc(NC(=O)CC=O)c1 + O[N+](=O)[O-] (nitric acid) ⇌ COc1cc(NC(=O)CC=O)cc([N+](=O)[O-])c1 + O (water)	nitration of the aromatic ring with nitric acid	-30.1	-28.6
COc1cccc(NC(=O)CF)c1 + C (methane) ⇌ CCF + COc1cccc(NC=O)c1	exchange of groups with methane	6.9	4.7
COc1cccc(NC(=O)CF)c1 + ClCl (chlorine) ⇌ O=C(CF)Nc1cccc(OCCl)c1 + Cl (hydrogen chloride)	chlorination of a saturated carbon	-29.7	-28.9
COc1cccc(NC(=O)CF)c1 + C (methane) ⇌ CF (fluoromethane) + COc1cccc(NC(C)=O)c1	exchange of groups with methane	4.7	2.6
COc1cccc(NC(=O)CF)c1 + O[N+](=O)[O-] (nitric acid) ⇌ COc1cccc(NC(=O)CF)c1[N+](=O)[O-] + O (water)	nitration of the aromatic ring with nitric acid	-23.3	-21.6
COc1cccc(NC(=O)CF)c1 + ClCl (chlorine) ⇌ COc1cccc(NC(=O)C(F)Cl)c1 + Cl (hydrogen chloride)	chlorination of a saturated carbon	-26.7	-25.9
COc1cccc(NC(=O)CF)c1 + ClCl (chlorine) ⇌ COc1cc(Cl)cc(NC(=O)CF)c1 + Cl (hydrogen chloride)	chlorination of the aromatic ring	-29.1	-28.5
COc1cccc(NC(=O)CF)c1 + O (water) ⇌ COc1cccc(N)c1 + O=C(O)CF	hydrolysis of the C(=O)-N bond	6.9	5.1
COc1cccc(NC(=O)CF)c1 + O[N+](=O)[O-] (nitric acid) ⇌ COc1ccc([N+](=O)[O-])c(NC(=O)CF)c1 + O (water)	nitration of the aromatic ring with nitric acid	-30.9	-29.1
COc1cccc(NC(=O)CN(C)C)c1 + ClCl (chlorine) ⇌ COc1cccc(NC(=O)CN(C)C)c1Cl + Cl (hydrogen chloride)	chlorination of the aromatic ring	-27.6	-26.9
COc1cccc(NC(=O)CN(C)C)c1 + O[N+](=O)[O-] (nitric acid) ⇌ COc1cc(NC(=O)CN(C)C)cc([N+](=O)[O-])c1 + O (water)	nitration of the aromatic ring with nitric acid	-30.8	-29.3
COc1cccc(NC(=O)CN(C)C)c1 + ClCl (chlorine) ⇌ COc1cccc(NC(=O)C(Cl)N(C)C)c1 + Cl (hydrogen chloride)	chlorination of a saturated carbon	-29.6	-28.8
COc1cccc(NC(=O)CN(C)C)c1 + C (methane) ⇌ CN(C)C (trimethylamine) + COc1cccc(NC(C)=O)c1	exchange of groups with methane	6.5	3.8
COc1cccc(NC(=O)CN(C)C)c1 + C (methane) ⇌ CCN(C)C + COc1cccc(NC=O)c1	exchange of groups with methane	11.7	8.9
COc1cccc(NC(=O)CN(C)C)c1 + ClCl (chlorine) ⇌ COc1cccc(NC(=O)CN(C)CCl)c1 + Cl (hydrogen chloride)	chlorination of a saturated carbon	-32.1	-31.4
COc1cccc(NC(=O)CN(C)C)c1 + ClCl (chlorine) ⇌ COc1cc(NC(=O)CN(C)C)ccc1Cl + Cl (hydrogen chloride)	chlorination of the aromatic ring	-27.6	-27.0
COc1cccc(NC(=O)CN(C)C)c1 + O[N+](=O)[O-] (nitric acid) ⇌ COc1cccc(NC(=O)CN(C)C)c1[N+](=O)[O-] + O (water)	nitration of the aromatic ring with nitric acid	-24.1	-22.5
COc1cccc(NC(=O)CN)c1 + ClCl (chlorine) ⇌ COc1cccc(NC(=O)C(N)Cl)c1 + Cl (hydrogen chloride)	chlorination of a saturated carbon	-30.3	-29.5
COc1cccc(NC(=O)CN)c1 + C (methane) ⇌ CCN (ethylamine) + COc1cccc(NC=O)c1	exchange of groups with methane	11.2	8.9
COc1cccc(NC(=O)CN)c1 + C (methane) ⇌ CN (methylamine) + COc1cccc(NC(C)=O)c1	exchange of groups with methane	7.1	4.2
COc1cccc(NC(=O)CN)c1 + ClCl (chlorine) ⇌ COc1cccc(NC(=O)CN)c1Cl + Cl (hydrogen chloride)	chlorination of the aromatic ring	-27.4	-26.7
COc1cccc(NC(=O)CN)c1 + O[N+](=O)[O-] (nitric acid) ⇌ COc1cccc(NC(=O)CN)c1[N+](=O)[O-] + O (water)	nitration of the aromatic ring with nitric acid	-23.9	-22.4
COc1cccc(NC(=O)CN)c1 + ClCl (chlorine) ⇌ COc1cc(NC(=O)CN)ccc1Cl + Cl (hydrogen chloride)	chlorination of the aromatic ring	-27.7	-27.1
COc1cccc(NC(=O)CN)c1 + ClCl (chlorine) ⇌ NCC(=O)Nc1cccc(OCCl)c1 + Cl (hydrogen chloride)	chlorination of a saturated carbon	-29.4	-28.6
COc1cccc(NC(=O)CN)c1 + O (water) ⇌ COc1cccc(N)c1 + NCC(=O)O (glycine)	hydrolysis of the C(=O)-N bond	4.8	2.6
COc1cccc(NC(=O)CO)c1 + O[N+](=O)[O-] (nitric acid) ⇌ COc1cc(NC(=O)CO)cc([N+](=O)[O-])c1 + O (water)	nitration of the aromatic ring with nitric acid	-30.5	-29.4
COc1cccc(NC(=O)CO)c1 + C (methane) ⇌ CCO (ethanol) + COc1cccc(NC=O)c1	exchange of groups with methane	9.2	7.1
COc1cccc(NC(=O)CO)c1 + ClCl (chlorine) ⇌ COc1cccc(NC(=O)CO)c1Cl + Cl (hydrogen chloride)	chlorination of the aromatic ring	-27.9	-27.0
COc1cccc(NC(=O)CO)c1 + ClCl (chlorine) ⇌ O=C(CO)Nc1cccc(OCCl)c1 + Cl (hydrogen chloride)	chlorination of a saturated carbon	-29.7	-29.4
COc1cccc(NC(=O)CO)c1 ⇌ COc1cccc(NC(=O)C=O)c1 + [H][H] (hydrogen)	loss of hydrogen from the alcohol	20.1	11.8
COc1cccc(NC(=O)CO)c1 + ClCl (chlorine) ⇌ COc1cccc(NC(=O)C(O)Cl)c1 + Cl (hydrogen chloride)	chlorination of a saturated carbon	-31.9	-30.7
COc1cccc(NC(=O)CO)c1 + ClCl (chlorine) ⇌ COc1cc(NC(=O)CO)ccc1Cl + Cl (hydrogen chloride)	chlorination of the aromatic ring	-27.3	-26.6
COc1cccc(NC(=O)CO)c1 + O (water) ⇌ COc1cccc(N)c1 + O=C(O)CO	hydrolysis of the C(=O)-N bond	3.4	1.9
COc1cccc(NC(=O)COC(C)=O)c1 + C (methane) ⇌ CC (ethane) + COc1cccc(NC(=O)COC=O)c1	exchange of groups with methane	10.1	9.2
COc1cccc(NC(=O)COC(C)=O)c1 + ClCl (chlorine) ⇌ COc1cccc(NC(=O)COC(=O)CCl)c1 + Cl (hydrogen chloride)	chlorination of a saturated carbon	-23.5	-22.4
COc1cccc(NC(=O)COC(C)=O)c1 + O (water) ⇌ CC(=O)OCC(=O)O + COc1cccc(N)c1	hydrolysis of the C(=O)-N bond	4.1	1.7
COc1cccc(NC(=O)COC(C)=O)c1 + ClCl (chlorine) ⇌ COc1cc(Cl)cc(NC(=O)COC(C)=O)c1 + Cl (hydrogen chloride)	chlorination of the aromatic ring	-28.5	-28.5
COc1cccc(NC(=O)COC(C)=O)c1 + ClCl (chlorine) ⇌ COc1cccc(NC(=O)C(Cl)OC(C)=O)c1 + Cl (hydrogen chloride)	chlorination of a saturated carbon	-25.1	-24.3
COc1cccc(NC(=O)COC(C)=O)c1 + O[N+](=O)[O-] (nitric acid) ⇌ COc1ccc([N+](=O)[O-])c(NC(=O)COC(C)=O)c1 + O (water)	nitration of the aromatic ring with nitric acid	-33.2	-31.1
COc1cccc(NC(=O)COC(C)=O)c1 + O (water) ⇌ CC(=O)O (acetic acid) + COc1cccc(NC(=O)CO)c1	hydrolysis of the C(=O)-O bond	1.9	-0.4
COc1cccc(NC(=O)COC(C)=O)c1 + O[N+](=O)[O-] (nitric acid) ⇌ COc1cc(NC(=O)COC(C)=O)cc([N+](=O)[O-])c1 + O (water)	nitration of the aromatic ring with nitric acid	-30.4	-28.8
COc1cccc(NC(=O)C[N+](=O)[O-])c1 + ClCl (chlorine) ⇌ COc1cc(NC(=O)C[N+](=O)[O-])ccc1Cl + Cl (hydrogen chloride)	chlorination of the aromatic ring	-27.3	-26.6
COc1cccc(NC(=O)C[N+](=O)[O-])c1 + ClCl (chlorine) ⇌ O=C(C[N+](=O)[O-])Nc1cccc(OCCl)c1 + Cl (hydrogen chloride)	chlorination of a saturated carbon	-29.3	-28.4
COc1cccc(NC(=O)C[N+](=O)[O-])c1 + O (water) ⇌ COc1cccc(N)c1 + O=C(O)C[N+](=O)[O-]	hydrolysis of the C(=O)-N bond	6.1	3.8
COc1cccc(NC(=O)C[N+](=O)[O-])c1 + 3 [H][H] (hydrogen) ⇌ COc1cccc(NC(=O)CN)c1 + 2 O (water)	reduction of the nitro group with hydrogen	-108.9	-105.7
COc1cccc(NC(=O)C[N+](=O)[O-])c1 + ClCl (chlorine) ⇌ COc1cccc(NC(=O)C[N+](=O)[O-])c1Cl + Cl (hydrogen chloride)	chlorination of the aromatic ring	-27.0	-26.2
COc1cccc(NC(=O)C[N+](=O)[O-])c1 + C (methane) ⇌ COc1cccc(NC(C)=O)c1 + C[N+](=O)[O-] (nitromethane)	exchange of groups with methane	0.8	-3.1
COc1cccc(NC(=O)C[N+](=O)[O-])c1 + O[N+](=O)[O-] (nitric acid) ⇌ COc1cc(NC(=O)C[N+](=O)[O-])ccc1[N+](=O)[O-] + O (water)	nitration of the aromatic ring with nitric acid	-24.7	-23.1
COc1cccc(NC(=O)C[N+](=O)[O-])c1 + O[N+](=O)[O-] (nitric acid) ⇌ COc1cc(NC(=O)C[N+](=O)[O-])cc([N+](=O)[O-])c1 + O (water)	nitration of the aromatic ring with nitric acid	-29.5	-28.0
CS(=O)(=O)CC(=O)Nc1cccc(C#N)c1 + ClCl (chlorine) ⇌ CS(=O)(=O)CC(=O)Nc1cc(Cl)cc(C#N)c1 + Cl (hydrogen chloride)	chlorination of the aromatic ring	-27.8	-27.2
CS(=O)(=O)CC(=O)Nc1cccc(C#N)c1 + ClCl (chlorine) ⇌ N#Cc1cccc(NC(=O)CS(=O)(=O)CCl)c1 + Cl (hydrogen chloride)	chlorination of a saturated carbon	-21.6	-20.6
CS(=O)(=O)CC(=O)Nc1cccc(C#N)c1 + O (water) ⇌ CS(=O)(=O)CC(=O)Nc1cccc(C(N)=O)c1	addition of water to the C≡N bond	-18.5	-7.1
CS(=O)(=O)CC(=O)Nc1cccc(C#N)c1 + O[N+](=O)[O-] (nitric acid) ⇌ CS(=O)(=O)CC(=O)Nc1ccc([N+](=O)[O-])c(C#N)c1 + O (water)	nitration of the aromatic ring with nitric acid	-23.5	-21.8
CS(=O)(=O)CC(=O)Nc1cccc(C#N)c1 + C (methane) ⇌ C#N (hydrogen cyanide) + Cc1cccc(NC(=O)CS(C)(=O)=O)c1	exchange of groups with methane	8.0	6.9
CS(=O)(=O)CC(=O)Nc1cccc(C#N)c1 + O (water) ⇌ CS(=O)(=O)CC(=O)O + N#Cc1cccc(N)c1	hydrolysis of the C(=O)-N bond	5.1	2.7
CS(=O)(=O)CC(=O)Nc1cccc(C#N)c1 + ClCl (chlorine) ⇌ CS(=O)(=O)C(Cl)C(=O)Nc1cccc(C#N)c1 + Cl (hydrogen chloride)	chlorination of a saturated carbon	-21.5	-20.9
CS(=O)(=O)CC(=O)Nc1cccc(C#N)c1 + C (methane) ⇌ CC(=O)Nc1cccc(C#N)c1 + CS(C)(=O)=O (dimethyl sulfone)	exchange of groups with methane	2.9	-0.3
CS(=O)(=O)CC(=O)Nc1cccc(C(=O)O)c1 ⇌ CS(=O)(=O)CC(=O)Nc1ccccc1 + O=C=O (carbon dioxide)	loss of carbon dioxide	-4.3	-15.3
CS(=O)(=O)CC(=O)Nc1cccc(C(=O)O)c1 + ClCl (chlorine) ⇌ CS(=O)(=O)CC(=O)Nc1cccc(C(=O)O)c1Cl + Cl (hydrogen chloride)	chlorination of the aromatic ring	-23.4	-22.5
CS(=O)(=O)CC(=O)Nc1cccc(C(=O)O)c1 + ClCl (chlorine) ⇌ O=C(CS(=O)(=O)CCl)Nc1cccc(C(=O)O)c1 + Cl (hydrogen chloride)	chlorination of a saturated carbon	-21.5	-20.4
CS(=O)(=O)CC(=O)Nc1cccc(C(=O)O)c1 + CO (methanol) ⇌ COC(=O)c1cccc(NC(=O)CS(C)(=O)=O)c1 + O (water)	esterification with methanol	-5.1	-3.8
CS(=O)(=O)CC(=O)Nc1cccc(C(=O)O)c1 + C (methane) ⇌ CCS(C)(=O)=O + O=CNc1cccc(C(=O)O)c1	exchange of groups with methane	8.2	5.1
CS(=O)(=O)CC(=O)Nc1cccc(C(=O)O)c1 + O[N+](=O)[O-] (nitric acid) ⇌ CS(=O)(=O)CC(=O)Nc1ccc([N+](=O)[O-])c(C(=O)O)c1 + O (water)	nitration of the aromatic ring with nitric acid	-22.6	-20.8
CS(=O)(=O)CC(=O)Nc1cccc(C(=O)O)c1 + ClCl (chlorine) ⇌ CS(=O)(=O)C(Cl)C(=O)Nc1cccc(C(=O)O)c1 + Cl (hydrogen chloride)	chlorination of a saturated carbon	-21.5	-20.8
CS(=O)(=O)CC(=O)Nc1cccc(C(=O)O)c1 + C (methane) ⇌ Cc1cccc(NC(=O)CS(C)(=O)=O)c1 + O=CO (formic acid)	exchange of groups with methane	9.4	6.6
CS(=O)(=O)CC(=O)Nc1cccc(Cl)c1 + ClCl (chlorine) ⇌ O=C(CS(=O)(=O)CCl)Nc1cccc(Cl)c1 + Cl (hydrogen chloride)	chlorination of a saturated carbon	-20.6	-19.8
CS(=O)(=O)CC(=O)Nc1cccc(Cl)c1 + O (water) ⇌ CS(=O)(=O)CC(=O)O + Nc1cccc(Cl)c1	hydrolysis of the C(=O)-N bond	5.7	3.3
CS(=O)(=O)CC(=O)Nc1cccc(Cl)c1 + ClCl (chlorine) ⇌ CS(=O)(=O)CC(=O)Nc1cc(Cl)cc(Cl)c1 + Cl (hydrogen chloride)	chlorination of the aromatic ring	-28.3	-27.6
CS(=O)(=O)CC(=O)Nc1cccc(Cl)c1 + ClCl (chlorine) ⇌ CS(=O)(=O)C(Cl)C(=O)Nc1cccc(Cl)c1 + Cl (hydrogen chloride)	chlorination of a saturated carbon	-21.4	-20.7
CS(=O)(=O)CC(=O)Nc1cccc(Cl)c1 + ClCl (chlorine) ⇌ CS(=O)(=O)CC(=O)Nc1cc(Cl)ccc1Cl + Cl (hydrogen chloride)	chlorination of the aromatic ring	-28.4	-27.7
CS(=O)(=O)CC(=O)Nc1cccc(Cl)c1 + O[N+](=O)[O-] (nitric acid) ⇌ CS(=O)(=O)CC(=O)Nc1ccc([N+](=O)[O-])c(Cl)c1 + O (water)	nitration of the aromatic ring with nitric acid	-23.2	-21.6
CS(=O)(=O)CC(=O)Nc1cccc(Cl)c1 + C (methane) ⇌ CCS(C)(=O)=O + O=CNc1cccc(Cl)c1	exchange of groups with methane	8.7	5.6
CS(=O)(=O)CC(=O)Nc1cccc(Cl)c1 + C (methane) ⇌ CC(=O)Nc1cccc(Cl)c1 + CS(C)(=O)=O (dimethyl sulfone)	exchange of groups with methane	3.3	0.1
CS(=O)(=O)CC(=O)Nc1cccc(F)c1 + ClCl (chlorine) ⇌ CS(=O)(=O)CC(=O)Nc1ccc(Cl)c(F)c1 + Cl (hydrogen chloride)	chlorination of the aromatic ring	-26.3	-25.6
CS(=O)(=O)CC(=O)Nc1cccc(F)c1 + O (water) ⇌ CS(=O)(=O)CC(=O)O + Nc1cccc(F)c1	hydrolysis of the C(=O)-N bond	5.8	3.6
CS(=O)(=O)CC(=O)Nc1cccc(F)c1 + O[N+](=O)[O-] (nitric acid) ⇌ CS(=O)(=O)CC(=O)Nc1cccc(F)c1[N+](=O)[O-] + O (water)	nitration of the aromatic ring with nitric acid	-20.5	-18.6
CS(=O)(=O)CC(=O)Nc1cccc(F)c1 + C (methane) ⇌ CCS(C)(=O)=O + O=CNc1cccc(F)c1	exchange of groups with methane	8.7	5.7
CS(=O)(=O)CC(=O)Nc1cccc(F)c1 + O[N+](=O)[O-] (nitric acid) ⇌ CS(=O)(=O)CC(=O)Nc1cc(F)cc([N+](=O)[O-])c1 + O (water)	nitration of the aromatic ring with nitric acid	-28.4	-26.8
CS(=O)(=O)CC(=O)Nc1cccc(F)c1 + C (methane) ⇌ CC(=O)Nc1cccc(F)c1 + CS(C)(=O)=O (dimethyl sulfone)	exchange of groups with methane	3.3	0.1
CS(=O)(=O)CC(=O)Nc1cccc(F)c1 + ClCl (chlorine) ⇌ O=C(CS(=O)(=O)CCl)Nc1cccc(F)c1 + Cl (hydrogen chloride)	chlorination of a saturated carbon	-21.4	-20.5
CS(=O)(=O)CC(=O)Nc1cccc(F)c1 + ClCl (chlorine) ⇌ CS(=O)(=O)C(Cl)C(=O)Nc1cccc(F)c1 + Cl (hydrogen chloride)	chlorination of a saturated carbon	-21.3	-20.7
CS(=O)(=O)CC(=O)Nc1cccc(S(C)(=O)=O)c1 + ClCl (chlorine) ⇌ CS(=O)(=O)CC(=O)Nc1cccc(S(=O)(=O)CCl)c1 + Cl (hydrogen chloride)	chlorination of a saturated carbon	-23.1	-22.2
CS(=O)(=O)CC(=O)Nc1cccc(S(C)(=O)=O)c1 + C (methane) ⇌ CC(=O)Nc1cccc(S(C)(=O)=O)c1 + CS(C)(=O)=O (dimethyl sulfone)	exchange of groups with methane	2.6	-0.7
CS(=O)(=O)CC(=O)Nc1cccc(S(C)(=O)=O)c1 + ClCl (chlorine) ⇌ CS(=O)(=O)c1cccc(NC(=O)C(Cl)S(C)(=O)=O)c1 + Cl (hydrogen chloride)	chlorination of a saturated carbon	-21.5	-20.7
CS(=O)(=O)CC(=O)Nc1cccc(S(C)(=O)=O)c1 + O (water) ⇌ CS(=O)(=O)CC(=O)O + CS(=O)(=O)c1cccc(N)c1	hydrolysis of the C(=O)-N bond	4.9	2.4
CS(=O)(=O)CC(=O)Nc1cccc(S(C)(=O)=O)c1 + C (methane) ⇌ CCS(C)(=O)=O + CS(=O)(=O)c1cccc(NC=O)c1	exchange of groups with methane	8.2	5.0
CS(=O)(=O)CC(=O)Nc1cccc(S(C)(=O)=O)c1 + ClCl (chlorine) ⇌ CS(=O)(=O)CC(=O)Nc1cccc(S(C)(=O)=O)c1Cl + Cl (hydrogen chloride)	chlorination of the aromatic ring	-25.1	-24.0
CS(=O)(=O)CC(=O)Nc1cccc(S(C)(=O)=O)c1 + O[N+](=O)[O-] (nitric acid) ⇌ CS(=O)(=O)CC(=O)Nc1cccc(S(C)(=O)=O)c1[N+](=O)[O-] + O (water)	nitration of the aromatic ring with nitric acid	-20.2	-17.9
CS(=O)(=O)CC(=O)Nc1cccc(S(C)(=O)=O)c1 + ClCl (chlorine) ⇌ CS(=O)(=O)CC(=O)Nc1cc(S(C)(=O)=O)ccc1Cl + Cl (hydrogen chloride)	chlorination of the aromatic ring	-28.5	-27.8